**Isomers, calculated (gas phase, 298.15 K)**

C14H15ClO3 (±0.3 kcal/mol):

| isomer | ΔH relative to the lowest isomer listed (kcal/mol) |
| --- | --- |
| C=C[C@H](OC/C=C\C(=O)OC)c1ccc(Cl)cc1 | 1.3 |
| C=C[C@H](OC/C=C/C(=O)OC)c1ccc(Cl)cc1 | 0.0 |

C13H26N2O2S (±0.3 kcal/mol):

| isomer | ΔH relative to the lowest isomer listed (kcal/mol) |
| --- | --- |
| CS[C@]1(NC[C@@H]2CCNCCCO2)CCCOC1 | 1.0 |
| CS[C@]1(NC[C@H]2CCNCCCO2)CCCOC1 | 0.0 |

C12H25N3O2S2 (±0.3 kcal/mol):

| isomer | ΔH relative to the lowest isomer listed (kcal/mol) |
| --- | --- |
| CC(C)(C)[C@]12CCNC[C@@H]1N[C@H](SCS(N)(=O)=O)C2 | 17.6 |
| CC(C)(C)[C@]12CCNC[C@@H]1N[C@@H](SCS(N)(=O)=O)C2 | 14.7 |
| CC(C)(C)[C@]12CCNC[C@H]1N[C@@H](SCS(N)(=O)=O)C2 | 3.6 |
| CC(C)(C)[C@]12CCNC[C@H]1N[C@H](SCS(N)(=O)=O)C2 | 0.0 |

C13H15F3N2 (±0.8 kcal/mol):

| isomer | ΔH relative to the lowest isomer listed (kcal/mol) |
| --- | --- |
| C=C[C@H](N/C=C/CN)c1ccc(C(F)(F)F)cc1 | 35.6 |
| CC(C)[C@](N)(C#N)Cc1ccc(C(F)(F)F)cc1 | 3.1 |
| FC(F)c1ncc2c(n1)C[C@H]1[C@@H](CCC[C@H]1F)C2 | 0.0 |

C5H6F2OS (±0.19 kcal/mol):

| isomer | ΔH relative to the lowest isomer listed (kcal/mol) |
| --- | --- |
| C[S@](=O)C1=C[C@H]1C(F)F | 1.2 |
| C[S@](=O)C1=C[C@@H]1C(F)F | 0.0 |

C15H13N5O3S (±1 kcal/mol):

| isomer | ΔH relative to the lowest isomer listed (kcal/mol) |
| --- | --- |
| C=CCc1cc(C(C)=O)c(C(=O)O)c(C=C)c1/N=N/c1nnns1 | 60.4 |
| CC(=O)c1ccc2nncnc2c1SCOC(=O)c1c[nH]c(N)c1 | 0.0 |